Reaction energies, calculated (isolated molecules, 298.15 K, from a machine-learned potential, ±0.03 eV)

| reaction | type | reaction enthalpy (eV) | Gibbs energy of reaction (eV) |
| --- | --- | --- | --- |
| N#CN1CCN(Br)CC1 + O → NC(=O)N1CCN(Br)CC1 | addition of water to the C≡N bond | -1.307 | -0.799 |
| N#CN1CCN(Br)CC1 + ClCl → N#CN1CCN(Br)C(Cl)C1 + Cl | chlorination of a saturated carbon | -1.209 | -1.189 |
| N#CN1CCN(Br)CC1 + ClCl → N#CN1CCN(Br)CC1Cl + Cl | chlorination of a saturated carbon | -1.169 | -1.146 |